A distorted molecule, computed positions (Å) and forces (meV/Å, ±9). Atoms in the order of the SMILES, hydrogens last

**N=C(Cc1ccc(F)cc1)OCc1cccs1**

Energy above the relaxed shape: 1055 meV

| atom | x (Å) | y (Å) | z (Å) | Fx (meV/Å) | Fy (meV/Å) | Fz (meV/Å) |
| --- | --- | --- | --- | --- | --- | --- |
| N1 | -1.286 | -0.457 | 0.798 | 10 | 8 | -10 |
| C2 | -0.243 | -0.103 | 0.172 | -1 | -8 | 14 |
| C3 | -0.104 | 0.380 | -1.254 | -2 | 21 | 1 |
| C4 | -1.400 | 0.409 | -2.009 | -19 | -67 | -33 |
| C5 | -2.186 | 1.560 | -2.032 | -161 | 326 | 28 |
| C6 | -3.402 | 1.588 | -2.707 | -2287 | 3532 | -11 |
| C7 | -3.820 | 0.441 | -3.355 | -350 | 243 | -127 |
| F8 | -4.989 | 0.459 | -4.014 | 25 | -48 | 6 |
| C9 | -3.072 | -0.722 | -3.353 | 102 | 38 | 85 |
| C10 | -1.860 | -0.728 | -2.673 | -26 | 4 | -24 |
| O11 | 0.969 | -0.118 | 0.758 | 3 | 0 | 7 |
| C12 | 0.986 | -0.577 | 2.120 | 1 | 23 | -18 |
| C13 | 2.396 | -0.575 | 2.589 | -1 | -31 | -10 |
| C14 | 2.960 | 0.240 | 3.531 | -9 | 11 | 9 |
| C15 | 4.337 | -0.037 | 3.751 | -4 | -3 | -3 |
| C16 | 4.789 | -1.058 | 2.966 | 43 | 1 | 9 |
| S17 | 3.552 | -1.684 | 1.965 | -14 | 2 | -2 |
| H18 | -2.095 | -0.379 | 0.188 | -10 | -1 | 5 |
| H19 | 0.348 | 1.373 | -1.219 | -5 | -11 | -4 |
| H20 | 0.620 | -0.269 | -1.748 | -6 | 5 | -5 |
| H21 | -1.845 | 2.449 | -1.518 | 13 | -20 | -4 |
| H22 | -4.201 | 2.740 | -2.743 | 2729 | -4012 | 97 |
| H23 | -3.436 | -1.595 | -3.873 | -21 | 6 | -14 |
| H24 | -1.262 | -1.629 | -2.662 | 9 | -19 | 0 |
| H25 | 0.382 | 0.089 | 2.735 | 2 | -1 | -1 |
| H26 | 0.534 | -1.567 | 2.159 | -5 | -12 | 1 |
| H27 | 2.402 | 1.007 | 4.047 | 0 | 3 | 3 |
| H28 | 4.958 | 0.496 | 4.453 | 7 | 1 | 3 |
| H29 | 5.784 | -1.469 | 2.919 | -22 | 6 | -1 |